# Bond strengths (calculated, gas phase, 298.15 K, some bonds left out, ±0.02 eV)

## CC(C)c1ccc(ON=O)cc1

bond: radicals formed; bond dissociation enthalpy (eV)
- N-O: CC(C)c1ccc([O])cc1 + [N]=O; 0.811
- C-O: CC(C)c1cc[c]cc1 + [O]N=O; 3.176
- C-C: methyl radical ([CH3]) + C[CH]c1ccc(ON=O)cc1; 3.311
- C-H: C[C](C)c1ccc(ON=O)cc1 + hydrogen atom ([H]); 3.763
- C-C: isopropyl radical (C[CH]C) + O=NOc1cc[c]cc1; 4.398
- C-H: [CH2]C(C)c1ccc(ON=O)cc1 + hydrogen atom ([H]); 4.404
- C-H: CC(C)c1[c]cc(ON=O)cc1 + hydrogen atom ([H]); 4.865
- C-H: CC(C)c1c[c]c(ON=O)cc1 + hydrogen atom ([H]); 4.934

## C=Cc1cc(N)on1

- N-H: C=Cc1cc([NH])on1 + hydrogen atom ([H]); 3.778
- C-H: C=[C]c1cc(N)on1 + hydrogen atom ([H]); 4.697
- C-H: [CH]=Cc1cc(N)on1 + hydrogen atom ([H]); 4.839
- C-N: C=Cc1c[c]on1 + amino radical ([NH2]); 4.880
- C-C: vinyl radical ([CH]=C) + Nc1c[c]no1; 5.242
- C-H: C=Cc1[c]c(N)on1 + hydrogen atom ([H]); 5.269

## CC(=O)OCC=NCO

- C-N: CC(=O)OCC=[N] + [CH2]O; 3.268
- C-O: CC([O])=O + [CH2]C=NCO; 3.295
- C-H: CC(=O)OCC=N[CH]O + hydrogen atom ([H]); 3.382
- C-O: [CH2]N=CCOC(C)=O + hydroxyl radical ([OH]); 3.677
- C-H: CC(=O)O[CH]C=NCO + hydrogen atom ([H]); 3.738
- C-C: [CH2]OC(C)=O + [CH]=NCO; 3.843
- C-C: methyl radical ([CH3]) + O=[C]OCC=NCO; 4.127
- C-H: CC(=O)OC[C]=NCO + hydrogen atom ([H]); 4.259
- C-H: [CH2]C(=O)OCC=NCO + hydrogen atom ([H]); 4.280
- C-O: acetyl radical (C[C]=O) + [O]CC=NCO; 4.287
- O-H: CC(=O)OCC=NC[O] + hydrogen atom ([H]); 4.507

## NCCNCF

- C-C: [CH2]N + [CH2]NCF; 3.393
- C-N: amino radical ([NH2]) + [CH2]CNCF; 3.776
- C-N: [CH2]CN + [NH]CF; 3.805
- C-H: N[CH]CNCF + hydrogen atom ([H]); 3.974
- C-N: [NH]CCN + [CH2]F; 4.001
- C-H: NC[CH]NCF + hydrogen atom ([H]); 4.024
- C-H: NCCN[CH]F + hydrogen atom ([H]); 4.283
- N-H: NCC[N]CF + hydrogen atom ([H]); 4.320
- N-H: [NH]CCNCF + hydrogen atom ([H]); 4.339
- C-F: [CH2]NCCN + fluorine atom ([F]); 4.868

## CP(C)C1(Sc2cc[nH]c2)CCCCO1

- C-S: CP(C)[C]1CCCCO1 + [S]c1cc[nH]c1; 2.498
- C-P: C[P]C + c1cc(S[C]2CCCCO2)c[nH]1; 2.855
- C-P: methyl radical ([CH3]) + C[P]C1(Sc2cc[nH]c2)CCCCO1; 3.186
- N-H: CP(C)C1(SC2=C[N]C=C2)CCCCO1 + hydrogen atom ([H]); 3.978
- C-S: CP(C)C1([S])CCCCO1 + [c]1cc[nH]c1; 3.999
- C-H: CP(C)C1(Sc2cc[nH]c2)CCC[CH]O1 + hydrogen atom ([H]); 4.184
- C-H: [CH2]P(C)C1(Sc2cc[nH]c2)CCCCO1 + hydrogen atom ([H]); 4.268
- C-H: CP(C)C1(Sc2cc[nH]c2)C[CH]CCO1 + hydrogen atom ([H]); 4.312
- C-H: CP(C)C1(Sc2cc[nH]c2)CC[CH]CO1 + hydrogen atom ([H]); 4.325
- C-H: CP(C)C1(Sc2c[c][nH]c2)CCCCO1 + hydrogen atom ([H]); 5.169
- C-H: CP(C)C1(Sc2[c]c[nH]c2)CCCCO1 + hydrogen atom ([H]); 5.182
- C-H: CP(C)C1(Sc2[c][nH]cc2)CCCCO1 + hydrogen atom ([H]); 5.221

## CCc1cccc(CCCO)c1

- C-C: methyl radical ([CH3]) + [CH2]c1cccc(CCCO)c1; 3.381
- C-C: [CH2]c1cccc(CC)c1 + [CH2]CO; 3.390
- C-C: [CH2]Cc1cccc(CC)c1 + [CH2]O; 3.795
- C-H: C[CH]c1cccc(CCCO)c1 + hydrogen atom ([H]); 3.840
- C-H: CCc1cccc([CH]CCO)c1 + hydrogen atom ([H]); 3.849
- C-H: CCc1cccc(CC[CH]O)c1 + hydrogen atom ([H]); 4.091
- C-O: [CH2]CCc1cccc(CC)c1 + hydroxyl radical ([OH]); 4.111
- C-H: CCc1cccc(C[CH]CO)c1 + hydrogen atom ([H]); 4.315
- C-H: [CH2]Cc1cccc(CCCO)c1 + hydrogen atom ([H]); 4.417
- C-C: ethyl radical ([CH2]C) + OCCCc1c[c]ccc1; 4.421
- C-C: CCc1c[c]ccc1 + [CH2]CCO; 4.484
- O-H: CCc1cccc(CCC[O])c1 + hydrogen atom ([H]); 4.542
- C-H: CCc1c[c]cc(CCCO)c1 + hydrogen atom ([H]); 4.868
- C-H: CCc1[c]c(CCCO)ccc1 + hydrogen atom ([H]); 4.869
- C-H: CCc1cc[c]c(CCCO)c1 + hydrogen atom ([H]); 4.883
- C-H: CCc1[c]ccc(CCCO)c1 + hydrogen atom ([H]); 4.888